Computed conformers of C#Cc1cc(OC)[nH]n1 (gas phase, atoms numbered as in the SMILES, hydrogens last, ±0.4 kJ/mol)

conformer,shape,energy above the lowest (kJ/mol)
1,C4-C5-O6-C7 0°,0.00
2,C4-C5-O6-C7 179°,13.46